Heats of reaction (computed, gas phase, 298.15 K, ±0.9 kcal/mol):

| reaction | type | ΔH (kcal/mol) | Gibbs energy of reaction (kcal/mol) |
| --- | --- | --- | --- |
| N#Cc1ccc(CN(C=O)CC(F)(F)F)cc1 + chlorine (ClCl) ⇌ N#Cc1ccc(CN(C=O)CC(F)(F)F)c(Cl)c1 + hydrogen chloride (Cl) | chlorination of the aromatic ring | -28.1 | -27.1 |
| N#Cc1ccc(CN(C=O)CC(F)(F)F)cc1 + water (O) ⇌ NC(=O)c1ccc(CN(C=O)CC(F)(F)F)cc1 | addition of water to the C≡N bond | -17.8 | -6.4 |
| N#Cc1ccc(CN(C=O)CC(F)(F)F)cc1 + chlorine (ClCl) ⇌ N#Cc1ccc(CN(C=O)CC(F)(F)F)cc1Cl + hydrogen chloride (Cl) | chlorination of the aromatic ring | -27.0 | -26.2 |
| N#Cc1ccc(CN(C=O)CC(F)(F)F)cc1 + methane (C) ⇌ CCN(C=O)Cc1ccc(C#N)cc1 + fluoroform (FC(F)F) | exchange of groups with methane | 5.8 | 3.5 |